Conformers (computed, gas phase, atoms numbered as in the SMILES, hydrogens last, from a machine-learned potential, ±0.4 kJ/mol)

NS(=O)(=O)c1nccc(Br)n1:

conformer  shape                                 energy above the lowest (kJ/mol)
1          H12-N1-S2-O3 45°; N1-S2-C5-N6 170°    0.0
2          H12-N1-S2-O3 -52°; N1-S2-C5-N6 -12°   0.7
3          H12-N1-S2-O3 -138°; N1-S2-C5-N6 180°  8.4
4          H12-N1-S2-O3 -137°; N1-S2-C5-N6 0°    9.0

NS(=O)(=O)c1nccc(/C=N\c2ccccn2)n1:

conformer  shape                                                                            energy above the lowest (kJ/mol)
1          H19-N1-S2-O3 172°; N1-S2-C5-N6 159°; C8-C9-C10-N11 -150°; C10-N11-C12-C13 -125°  0.0
2          H19-N1-S2-O3 -157°; N1-S2-C5-N6 152°; C8-C9-C10-N11 157°; C10-N11-C12-C13 123°   9.5
3          H19-N1-S2-O3 -16°; N1-S2-C5-N6 -48°; C8-C9-C10-N11 -143°; C10-N11-C12-C13 -129°  10.5
4          H19-N1-S2-O3 -14°; N1-S2-C5-N6 131°; C8-C9-C10-N11 -33°; C10-N11-C12-C13 128°    10.9
5          H19-N1-S2-O3 -145°; N1-S2-C5-N6 -52°; C8-C9-C10-N11 29°; C10-N11-C12-C13 -126°   11.3

NS(=O)(=O)c1nccc2ccccc12:

conformer  shape                               energy above the lowest (kJ/mol)
1          H15-N1-S2-O3 51°; N1-S2-C5-N6 -1°   0.0
2          H15-N1-S2-O3 16°; N1-S2-C5-N6 110°  18.9

NS(=O)(=O)c1nccc2ccsc12:

conformer  shape                               energy above the lowest (kJ/mol)
1          H14-N1-S2-O3 44°; N1-S2-C5-N6 -40°  0.0
2          H14-N1-S2-O3 -51°; N1-S2-C5-N6 -1°  3.6
3          H14-N1-S2-O3 11°; N1-S2-C5-N6 58°   7.4

NS(=O)(=O)c1ncccc1Br:

conformer  shape                                energy above the lowest (kJ/mol)
1          H12-N1-S2-O3 -50°; N1-S2-C5-N6 1°    0.0
2          H12-N1-S2-O3 48°; N1-S2-C5-N6 -118°  10.9
3          H12-N1-S2-O3 128°; N1-S2-C5-N6 119°  11.2

NS(=O)(=O)c1ncccc1[C@@H](N[C@H]1Cc2ccoc2N1)C(=O)O:

conformer  shape                                                                                                                                   energy above the lowest (kJ/mol)
1          H24-N1-S2-O3 -180°; N1-S2-C5-N6 10°; C9-C10-C11-N12 -77°; C10-C11-N12-C13 -162°; C11-N12-C13-C14 -74°; hydrogen bond N20-H···O4 2.20 Å  0.0
2          H24-N1-S2-O3 -44°; N1-S2-C5-N6 27°; C9-C10-C11-N12 129°; C10-C11-N12-C13 -68°; C11-N12-C13-C14 -172°                                    3.5
3          H24-N1-S2-O3 53°; N1-S2-C5-N6 8°; C9-C10-C11-N12 -79°; C10-C11-N12-C13 -170°; C11-N12-C13-C14 -94°                                      9.3
4          H24-N1-S2-O3 175°; N1-S2-C5-N6 -7°; C9-C10-C11-N12 -45°; C10-C11-N12-C13 -85°; C11-N12-C13-C14 -60°                                     13.1
5          H24-N1-S2-O3 25°; N1-S2-C5-N6 37°; C9-C10-C11-N12 126°; C10-C11-N12-C13 -70°; C11-N12-C13-C14 -173°                                     15.7